Conformers, computed (isolated molecules, atoms numbered as in the SMILES, hydrogens last, machine-learned potential, ±0.4 kJ/mol)

**CC(=O)C[P@@H]COC(F)(F)F**

conformer,shape,ΔE (kJ/mol)
1,C1-C2-C4-P5 169°; C2-C4-P5-C6 75°; C4-P5-C6-O7 45°; P5-C6-O7-C8 -176°; C6-O7-C8-F9 -60°,0.0
2,C1-C2-C4-P5 171°; C2-C4-P5-C6 73°; C4-P5-C6-O7 44°; P5-C6-O7-C8 -178°; C6-O7-C8-F9 179°,0.1
3,C1-C2-C4-P5 98°; C2-C4-P5-C6 80°; C4-P5-C6-O7 55°; P5-C6-O7-C8 -180°; C6-O7-C8-F9 179°,1.8
4,C1-C2-C4-P5 -85°; C2-C4-P5-C6 -32°; C4-P5-C6-O7 69°; P5-C6-O7-C8 -179°; C6-O7-C8-F9 58°,2.8

**C#Cc1cccc(C(N)=O)c1C**

conformer,shape,ΔE (kJ/mol)
1,C6-C7-C8-N9 42°; C7-C8-N9-H17 19°,0.0
2,C6-C7-C8-N9 -135°; C7-C8-N9-H17 12°,3.9